**Isomers (computed, gas phase, 298.15 K)**

**C2H7N3O (±0.16 kcal/mol)**

{"isomer": "NC/C(N)=N/O", "relative_enthalpy_kcal_per_mol": 0.0}
{"isomer": "NC/C(N)=N\\O", "relative_enthalpy_kcal_per_mol": 4.5}

**C11H11NO2 (±0.6 kcal/mol)**

{"isomer": "COC(=O)c1cccc2cc(C)[nH]c12", "relative_enthalpy_kcal_per_mol": 0.0}
{"isomer": "COC(=O)/C=C/C=N/c1ccccc1", "relative_enthalpy_kcal_per_mol": 36.6}
{"isomer": "C#CCNC(=O)OCc1ccccc1", "relative_enthalpy_kcal_per_mol": 50.6}
{"isomer": "C=C(c1ccc([N+](=O)[O-])cc1)C1CC1", "relative_enthalpy_kcal_per_mol": 109.1}

**C5H12BNO3 (±0.2 kcal/mol)**

{"isomer": "NC[C@H](C[C@H]1CO1)B(O)O", "relative_enthalpy_kcal_per_mol": 0.0}
{"isomer": "NC[C@H](C[C@@H]1CO1)B(O)O", "relative_enthalpy_kcal_per_mol": 1.2}